Reaction enthalpies from bond strengths (computed, isolated molecules, 298.15 K, bond dissociation enthalpies in kJ/mol, ±1.9 kJ/mol):

CC(=O)ON=C[SiH3] + hydrogen fluoride (F) -> CC(=O)F + ON=C[SiH3]
Broken: C-O in CC(=O)ON=C[SiH3] 293.9, F-H in hydrogen fluoride (F) 570.3
Formed: C-F in CC(=O)F 509.2, O-H in ON=C[SiH3] 343.2
ΔH = 864.2 - 852.4 = 11.8 kJ/mol